**Proton affinities, calculated (gas phase, 298.15 K, from a machine-learned potential, ±0.02 eV)**

COC(=O)COCCO:

ion formed	atom	proton affinity (eV)
COC(=[OH+])COCCO	O	9.266
COC(=O)C[OH+]CCO	O	8.763

COC(=O)COCCc1ccccc1:

ion formed	atom	proton affinity (eV)
COC(=[OH+])COCCc1ccccc1	O	9.159
COC(=O)C[OH+]CCc1ccccc1	O	8.926
C[OH+]C(=O)COCCc1ccccc1	O	8.439

COC(=O)COCCl:

ion formed	atom	proton affinity (eV)
COC(=[OH+])COCCl	O	8.636
C[OH+]C(=O)COCCl	O	7.850

COC(=O)COCN:

ion formed	atom	proton affinity (eV)
COC(=O)COC[NH3+]	N	9.764

COC(=O)COCNC(C)=O:

ion formed	atom	proton affinity (eV)
COC(=O)COCNC(C)=[OH+]	O	9.800

COC(=O)COCS:

ion formed	atom	proton affinity (eV)
COC(=[OH+])COCS	O	8.759
COC(=O)C[OH+]CS	O	8.474
COC(=O)COC[SH2+]	S	8.409
C[OH+]C(=O)COCS	O	7.914